**Enthalpies of homolysis (calculated, gas phase, 298.15 K, ±0.02 eV)**

**CSCN(C)C(=O)CC(=O)O**

bond: radicals formed; enthalpy of homolysis (eV)
C-S: [CH3] + CN(C[S])C(=O)CC(=O)O; 3.272
C-S: C[S] + [CH2]N(C)C(=O)CC(=O)O; 2.899
C-N: [CH2]SC + C[N]C(=O)CC(=O)O; 3.672
C-N: CSC[N]C(=O)CC(=O)O + [CH3]; 3.972
C-N: C[N]CSC + O=[C]CC(=O)O; 4.113
C-C: CSCN(C)[C]=O + [CH2]C(=O)O; 3.550
C-C: [CH2]C(=O)N(C)CSC + O=[C]O; 3.889
C-O: CSCN(C)C(=O)C[C]=O + [OH]; 4.794
C-H: [CH2]SCN(C)C(=O)CC(=O)O + [H]; 4.112
C-H: CS[CH]N(C)C(=O)CC(=O)O + [H]; 4.082
C-H: [CH2]N(CSC)C(=O)CC(=O)O + [H]; 4.091
C-H: CSCN(C)C(=O)[CH]C(=O)O + [H]; 4.033
O-H: CSCN(C)C(=O)CC([O])=O + [H]; 4.832

**CC(=O)OC=CC=NS(C)(=O)=O**

C-C: [CH3] + CS(=O)(=O)N=CC=CO[C]=O; 4.228
C-O: C[C]=O + CS(=O)(=O)N=CC=C[O]; 3.237
C-O: CC([O])=O + [CH]=CC=NS(C)(=O)=O; 4.469
C-C: [CH]=COC(C)=O + [CH]=NS(C)(=O)=O; 4.931
N-S: CC(=O)OC=CC=[N] + C[S](=O)=O; 2.826
C-S: CC(=O)OC=CC=N[S](=O)=O + [CH3]; 3.307
C-H: [CH2]C(=O)OC=CC=NS(C)(=O)=O + [H]; 4.262
C-H: CC(=O)O[C]=CC=NS(C)(=O)=O + [H]; 4.948
C-H: CC(=O)OC=[C]C=NS(C)(=O)=O + [H]; 5.011
C-H: CC(=O)OC=C[C]=NS(C)(=O)=O + [H]; 4.410
C-H: [CH2]S(=O)(=O)N=CC=COC(C)=O + [H]; 4.532